# Vibrations of Nc1ccnc([C@@H](Cc2ccccc2)O[C@H]2CCCCOC2)n1, C18H23N3O2 (computed, isolated molecules, harmonic)

Frequencies (harmonic, cm-1): 16, 21, 26, 34, 38, 48, 92, 108, 139, 176, 183, 194, 211, 230, 255, 302, 325, 357, 366, 367, 385, 407, 412, 426, 456, 458, 489, 503, 524, 539, 558, 585, 623, 629, 661, 712, 719, 760, 775, 813, 817, 824, 835, 840, 859, 861, 914, 919, 929, 948, 956, 982, 988, 1001, 1003, 1004, 1019, 1026, 1044, 1050, 1056, 1069, 1095, 1105, 1116, 1123, 1136, 1151, 1155, 1171, 1186, 1194, 1198, 1223, 1232, 1249, 1257, 1274, 1306, 1312, 1325, 1330, 1332, 1348, 1352, 1361, 1368, 1379, 1385, 1390, 1401, 1403, 1411, 1438, 1453, 1477, 1486, 1487, 1494, 1498, 1502, 1506, 1514, 1533, 1617, 1625, 1632, 1654, 1660, 2991, 3002, 3014, 3016, 3025, 3029, 3039, 3058, 3069, 3076, 3082, 3088, 3110, 3115, 3167, 3172, 3172, 3183, 3192, 3204, 3205, 3593, 3718
Zero-point energy: 1029 kJ/mol
Entropy at 298.15 K (vibrations below 60 cm^-1 counted as 60): 619.2 J/(mol K)
Rotational constants (GHz): 0.435, 0.156, 0.139